# Conformers, calculated (isolated molecules, atoms numbered as in the SMILES, hydrogens last, ±0.4 kJ/mol)

## CCO[C@@H]1C[C@@]2(C(C)(C)C)CCCC[C@@H]2[C@H]2C[C@H](Cl)C[C@@H]21

| conformer | shape | relative energy (kJ/mol) |
| --- | --- | --- |
| 1 | C1-C2-O3-C4 -176°; C2-O3-C4-C5 -136°; C5-C6-C7-C8 151°; O3 on C4 axial; C7 on C6 axial; C11 on C6 equatorial; C14 on C15 equatorial; C17 on C16 equatorial; C20 on C21 equatorial; C5 on C6 equatorial; C7 on C6 axial; C16 on C15 equatorial | 0.00 |
| 2 | C1-C2-O3-C4 81°; C2-O3-C4-C5 -133°; C5-C6-C7-C8 150°; O3 on C4 axial; C7 on C6 axial; C11 on C6 equatorial; C14 on C15 equatorial; C17 on C16 equatorial; C20 on C21 equatorial; C5 on C6 equatorial; C7 on C6 axial; C16 on C15 equatorial | 3.26 |
| 3 | C1-C2-O3-C4 -176°; C2-O3-C4-C5 -75°; C5-C6-C7-C8 82°; O3 on C4 axial; C7 on C6 axial; C11 on C6 equatorial; C14 on C15 equatorial; C17 on C16 equatorial; C20 on C21 equatorial; C5 on C6 equatorial; C7 on C6 axial; C16 on C15 equatorial | 8.16 |
| 4 | C1-C2-O3-C4 -175°; C2-O3-C4-C5 -136°; C5-C6-C7-C8 -35°; O3 on C4 axial; C7 on C6 axial; C11 on C6 equatorial; C14 on C15 equatorial; C17 on C16 equatorial; C20 on C21 equatorial; C5 on C6 equatorial; C7 on C6 axial; C16 on C15 equatorial | 11.93 |
| 5 | C1-C2-O3-C4 175°; C2-O3-C4-C5 -85°; C5-C6-C7-C8 -80° | 13.05 |

## CCO[C@@H]1C[C@@]2(C(C)(C)C)CCCC[C@@H]2[C@H]2C[C@H](Cl)C[C@H]21

| conformer | shape | relative energy (kJ/mol) |
| --- | --- | --- |
| 1 | C1-C2-O3-C4 -176°; C2-O3-C4-C5 -70°; C5-C6-C7-C8 75° | 0.00 |
| 2 | C1-C2-O3-C4 -179°; C2-O3-C4-C5 -80°; C5-C6-C7-C8 162° | 3.74 |
| 3 | C1-C2-O3-C4 70°; C2-O3-C4-C5 -107°; C5-C6-C7-C8 75° | 7.51 |
| 4 | C1-C2-O3-C4 115°; C2-O3-C4-C5 -72°; C5-C6-C7-C8 45° | 10.23 |
| 5 | C1-C2-O3-C4 69°; C2-O3-C4-C5 -109°; C5-C6-C7-C8 -76° | 10.54 |

## CCO[C@@H]1C[C@@]2(C)OCS[C@@H]3S[C@@](OC(F)(F)F)([N+](=O)[O-])O[C@@]32N1

| conformer | shape | relative energy (kJ/mol) |
| --- | --- | --- |
| 1 | C1-C2-O3-C4 -171°; C2-O3-C4-C5 -167°; S12-C13-O14-C15 -168°; C13-O14-C15-F16 -158°; S12-C13-N19-O20 89° | 0.00 |
| 2 | C1-C2-O3-C4 60°; C2-O3-C4-C5 170°; S12-C13-O14-C15 -168°; C13-O14-C15-F16 -35°; S12-C13-N19-O20 -90° | 4.59 |
| 3 | C1-C2-O3-C4 -178°; C2-O3-C4-C5 -82°; S12-C13-O14-C15 -168°; C13-O14-C15-F16 -35°; S12-C13-N19-O20 87° | 17.83 |
| 4 | C1-C2-O3-C4 -70°; C2-O3-C4-C5 -155°; S12-C13-O14-C15 -164°; C13-O14-C15-F16 -39°; S12-C13-N19-O20 82° | 18.23 |
| 5 | C1-C2-O3-C4 -79°; C2-O3-C4-C5 -76°; S12-C13-O14-C15 -164°; C13-O14-C15-F16 -39°; S12-C13-N19-O20 81° | 23.79 |

## CCO[C@@H]1C[C@@]2(C)OCS[C@@H]3S[C@](OC(F)(F)F)([N+](=O)[O-])O[C@@]32N1

| conformer | shape | relative energy (kJ/mol) |
| --- | --- | --- |
| 1 | C1-C2-O3-C4 172°; C2-O3-C4-C5 -169°; S12-C13-O14-C15 173°; C13-O14-C15-F16 -83°; S12-C13-N19-O20 64° | 0.00 |
| 2 | C1-C2-O3-C4 -177°; C2-O3-C4-C5 -77°; S12-C13-O14-C15 159°; C13-O14-C15-F16 -78°; S12-C13-N19-O20 -123°; C5 on C6 equatorial; C7 on C6 axial; S12 on C11 axial; O22 on C23 equatorial; N24 on C23 axial | 2.37 |
| 3 | C1-C2-O3-C4 176°; C2-O3-C4-C5 180°; S12-C13-O14-C15 168°; C13-O14-C15-F16 39°; S12-C13-N19-O20 77° | 7.18 |
| 4 | C1-C2-O3-C4 159°; C2-O3-C4-C5 53°; S12-C13-O14-C15 170°; C13-O14-C15-F16 39°; S12-C13-N19-O20 74° | 8.13 |
| 5 | C1-C2-O3-C4 174°; C2-O3-C4-C5 180°; S12-C13-O14-C15 86°; C13-O14-C15-F16 -172°; S12-C13-N19-O20 52° | 14.57 |

## CCO[C@@H]1C[C@@]2(C)OCS[C@H]3S[C@@](OC(F)(F)F)([N+](=O)[O-])O[C@]32N1

| conformer | shape | relative energy (kJ/mol) |
| --- | --- | --- |
| 1 | C1-C2-O3-C4 72°; C2-O3-C4-C5 180°; S12-C13-O14-C15 -170°; C13-O14-C15-F16 -38°; S12-C13-N19-O20 113°; C5 on C6 equatorial; C7 on C6 axial; S12 on C11 equatorial; O22 on C23 axial; N24 on C23 equatorial | 0.00 |
| 2 | C1-C2-O3-C4 177°; C2-O3-C4-C5 -178°; S12-C13-O14-C15 -89°; C13-O14-C15-F16 55°; S12-C13-N19-O20 -42°; C5 on C6 equatorial; C7 on C6 axial; S12 on C11 equatorial; O22 on C23 axial; N24 on C23 equatorial | 0.81 |
| 3 | C1-C2-O3-C4 -68°; C2-O3-C4-C5 -154°; S12-C13-O14-C15 -170°; C13-O14-C15-F16 -160°; S12-C13-N19-O20 -66°; C5 on C6 equatorial; C7 on C6 axial; S12 on C11 equatorial; O22 on C23 axial; N24 on C23 equatorial | 2.63 |
| 4 | C1-C2-O3-C4 175°; C2-O3-C4-C5 -178°; S12-C13-O14-C15 67°; C13-O14-C15-F16 -165°; S12-C13-N19-O20 152°; C5 on C6 equatorial; C7 on C6 axial; S12 on C11 equatorial; O22 on C23 axial; N24 on C23 equatorial | 5.34 |
| 5 | C1-C2-O3-C4 -176°; C2-O3-C4-C5 -81°; S12-C13-O14-C15 -120°; C13-O14-C15-F16 -60°; S12-C13-N19-O20 144°; C5 on C6 equatorial; C7 on C6 axial; S12 on C11 equatorial; O22 on C23 axial; N24 on C23 equatorial | 7.00 |

## CCO[C@@H]1C[C@@]2(C)OCS[C@H]3S[C@](OC(F)(F)F)([N+](=O)[O-])O[C@@]32N1

| conformer | shape | relative energy (kJ/mol) |
| --- | --- | --- |
| 1 | C1-C2-O3-C4 -180°; C2-O3-C4-C5 -178°; S12-C13-O14-C15 78°; C13-O14-C15-F16 65°; S12-C13-N19-O20 -81°; C5 on C6 equatorial; C7 on C6 axial; S12 on C11 equatorial; O22 on C23 equatorial; N24 on C23 axial | 0.00 |
| 2 | C1-C2-O3-C4 -178°; C2-O3-C4-C5 -78°; S12-C13-O14-C15 167°; C13-O14-C15-F16 156°; S12-C13-N19-O20 93°; C5 on C6 equatorial; C7 on C6 axial; S12 on C11 equatorial; O22 on C23 equatorial; N24 on C23 axial | 0.36 |
| 3 | C1-C2-O3-C4 -175°; C2-O3-C4-C5 -177°; S12-C13-O14-C15 -37°; C13-O14-C15-F16 96°; S12-C13-N19-O20 -62° | 1.60 |
| 4 | C1-C2-O3-C4 -68°; C2-O3-C4-C5 -155°; S12-C13-O14-C15 165°; C13-O14-C15-F16 -85°; S12-C13-N19-O20 -81°; C5 on C6 equatorial; C7 on C6 axial; S12 on C11 equatorial; O22 on C23 equatorial; N24 on C23 axial | 1.81 |
| 5 | C1-C2-O3-C4 -83°; C2-O3-C4-C5 -82°; S12-C13-O14-C15 166°; C13-O14-C15-F16 -84°; S12-C13-N19-O20 94°; C5 on C6 equatorial; C7 on C6 axial; S12 on C11 equatorial; O22 on C23 equatorial; N24 on C23 axial | 7.47 |